**Conformers, computed (gas phase, atoms numbered as in the SMILES, hydrogens last, ±0.4 kJ/mol)**

CS(=O)(=O)[C@H]1CN[C@H]2NCC[C@H]21

conformer: shape; ΔE (kJ/mol)
- 1: C1-S2-C5-C6 77°; 0.0
- 2: C1-S2-C5-C6 -170°; 1.6
- 3: C1-S2-C5-C6 69°; 2.6
- 4: C1-S2-C5-C6 75°; 3.6
- 5: C1-S2-C5-C6 -175°; 5.2

CS(=O)(=O)[C@H]1CN[C@H]2NCC[C@@H]21

- 1: C1-S2-C5-C6 -178°; 0.0
- 2: C1-S2-C5-C6 66°; 0.3
- 3: C1-S2-C5-C6 178°; 5.1
- 4: C1-S2-C5-C6 63°; 6.1
- 5: C1-S2-C5-C6 -63°; 6.8

CS(=O)(=O)[C@H]1CN[C@@H]2NCC[C@H]21

- 1: C1-S2-C5-C6 173°; 0.0
- 2: C1-S2-C5-C6 62°; 1.2
- 3: C1-S2-C5-C6 63°; 5.1
- 4: C1-S2-C5-C6 63°; 8.2
- 5: C1-S2-C5-C6 -60°; 9.7